# Calculated proton affinities (gas phase, 298.15 K, ±2 kJ/mol)

## C=CCOc1cccc(CC2CCCCC2)n1

ion formed: atom; proton affinity (kJ/mol)
C=CCOc1cccc(CC2CCCCC2)[nH+]1: N; 962.6
C=CC[OH+]c1cccc(CC2CCCCC2)n1: O; 815.4

## C=CCOc1cn[nH]n1

C=CCOc1cn[nH][nH+]1: N; 860.4
C=CCOc1c[nH+][nH]n1: N; 849.4
C=CC[OH+]c1cn[nH]n1: O; 764.9